## Computed conformers of COC(=O)c1cc(O)ccn1 (isolated molecules, atoms numbered as in the SMILES, hydrogens last, machine-learned potential, ±0.004 eV)

| conformer | shape | ΔE (eV) |
| --- | --- | --- |
| 1 | C1-O2-C3-O4 0°; O2-C3-C5-C6 -180°; C6-C7-O8-H16 0° | 0.000 |
| 2 | C1-O2-C3-O4 0°; O2-C3-C5-C6 -179°; C6-C7-O8-H16 180° | 0.029 |
| 3 | C1-O2-C3-O4 0°; O2-C3-C5-C6 -1°; C6-C7-O8-H16 1° | 0.072 |
| 4 | C1-O2-C3-O4 0°; O2-C3-C5-C6 -1°; C6-C7-O8-H16 -180° | 0.083 |